# Computed reaction energies (gas phase, 298.15 K, ±0.6 to 1.2 kcal/mol)

| reaction | type | reaction enthalpy (kcal/mol) | Gibbs energy of reaction (kcal/mol) |
| --- | --- | --- | --- |
| CC(=O)C=C(O)[N+](=O)[O-] + hydrogen, [H][H] -> CC(O)C=C(O)[N+](=O)[O-] | hydrogenation of the C=O bond | -18.9 | -10.1 |
| CC(=O)C=C(O)[N+](=O)[O-] + hydrogen chloride, Cl -> CC(=O)CC(O)(Cl)[N+](=O)[O-] | addition of hydrogen chloride to the C=C bond | -17.5 | -6.6 |
| CC(=O)C=C(O)[N+](=O)[O-] + hydrogen bromide, Br -> CC(=O)CC(O)(Br)[N+](=O)[O-] | addition of hydrogen bromide to the C=C bond | -18.7 | -7.7 |
| CC(=O)C=C(O)[N+](=O)[O-] + 1,3-butadiene, C=CC=C -> CC(=O)C1CC=CCC1(O)[N+](=O)[O-] | Diels-Alder reaction with 1,3-butadiene | -48.6 | -33.1 |
| CC(=O)C=C(O)[N+](=O)[O-] + hydroxylamine, NO -> CC(C=C(O)[N+](=O)[O-])=NO + water, O | oxime formation | -19.3 | -17.4 |
| CC(=O)C=C(O)[N+](=O)[O-] + methanol, CO -> COC(C)(O)C=C(O)[N+](=O)[O-] | addition of methanol to the carbonyl group | -12.2 | 1.0 |
| CC(=O)C=C(O)[N+](=O)[O-] + water, O -> CC(=O)C(O)C(O)[N+](=O)[O-] | addition of water to the C=C bond | -15.2 | -3.8 |
| CC(=O)C=C(O)[N+](=O)[O-] + 3 hydrogen, [H][H] -> CC(=O)C=C(N)O + 2 water, O | reduction of the nitro group with hydrogen | -136.0 | -132.4 |
| CC(O)(c1nncc(N)c1S(=O)(=O)c1ncsn1)C(F)F + chlorine, ClCl -> CC(O)(c1nnc(Cl)c(N)c1S(=O)(=O)c1ncsn1)C(F)F + hydrogen chloride, Cl | chlorination of the aromatic ring | -30.2 | -29.1 |
| CC(O)(c1nncc(N)c1S(=O)(=O)c1ncsn1)C(F)F + nitric acid, O[N+](=O)[O-] -> CC(O)(c1nnc([N+](=O)[O-])c(N)c1S(=O)(=O)c1ncsn1)C(F)F + water, O | nitration of the aromatic ring with nitric acid | -24.0 | -21.9 |
| CC(O)(c1nncc(N)c1S(=O)(=O)c1ncsn1)C(F)F + methane, C -> CC(F)F + CC(O)c1nncc(N)c1S(=O)(=O)c1ncsn1 | exchange of groups with methane | 0.0 | -3.2 |
| CC(O)(c1nncc(N)c1S(=O)(=O)c1ncsn1)C(F)F + chlorine, ClCl -> Nc1cnnc(C(O)(CCl)C(F)F)c1S(=O)(=O)c1ncsn1 + hydrogen chloride, Cl | chlorination of a saturated carbon | -26.2 | -25.3 |
| CC(O)(c1nncc(N)c1S(=O)(=O)c1ncsn1)C(F)F + chlorine, ClCl -> CC(O)(c1nncc(N)c1S(=O)(=O)c1nsc(Cl)n1)C(F)F + hydrogen chloride, Cl | chlorination of the aromatic ring | -26.0 | -24.9 |
| CC(O)(c1nncc(N)c1S(=O)(=O)c1ncsn1)C(F)F + nitric acid, O[N+](=O)[O-] -> CC(O)(c1nncc(N)c1S(=O)(=O)c1nsc([N+](=O)[O-])n1)C(F)F + water, O | nitration of the aromatic ring with nitric acid | -19.3 | -17.4 |
| CC(O)(c1nncc(N)c1S(=O)(=O)c1ncsn1)C(F)F -> C=C(c1nncc(N)c1S(=O)(=O)c1ncsn1)C(F)F + water, O | loss of water | 12.0 | 0.5 |
| CC(O)(c1nncc(N)c1S(=O)(=O)c1ncsn1)C(F)F + chlorine, ClCl -> CC(O)(c1nncc(N)c1S(=O)(=O)c1ncsn1)C(F)(F)Cl + hydrogen chloride, Cl | chlorination of a saturated carbon | -26.2 | -24.8 |
| NNC#Cc1cc[nH]n1 + chlorine, ClCl -> NNC#Cc1n[nH]cc1Cl + hydrogen chloride, Cl | chlorination of the aromatic ring | -25.6 | -25.1 |
| NNC#Cc1cc[nH]n1 + nitric acid, O[N+](=O)[O-] -> NNC#Cc1cc([N+](=O)[O-])[nH]n1 + water, O | nitration of the aromatic ring with nitric acid | -26.0 | -24.5 |
| NNC#Cc1cc[nH]n1 + chlorine, ClCl -> NNC#Cc1cc(Cl)[nH]n1 + hydrogen chloride, Cl | chlorination of the aromatic ring | -26.1 | -25.7 |
| NNC#Cc1cc[nH]n1 + hydrogen, [H][H] -> NNC=Cc1cc[nH]n1 | hydrogenation of the C#C bond to C=C | -51.6 | -41.5 |
| NNC#Cc1cc[nH]n1 + nitric acid, O[N+](=O)[O-] -> NNC#Cc1n[nH]cc1[N+](=O)[O-] + water, O | nitration of the aromatic ring with nitric acid | -27.1 | -25.6 |